Computed conformers (gas phase, atoms numbered as in the SMILES, hydrogens last, from a machine-learned potential, ±0.1 kcal/mol)

C=C/C=N/C(=O)Cc1ccc(Cl)cc1

conformer	shape	energy above the lowest (kcal/mol)
1	C1-C2-C3-N4 179°; C3-N4-C5-O6 -53°; N4-C5-C7-C8 -68°; C5-C7-C8-C9 -82°	0.00
2	C1-C2-C3-N4 178°; C3-N4-C5-O6 -72°; N4-C5-C7-C8 -78°; C5-C7-C8-C9 109°	0.10
3	C1-C2-C3-N4 179°; C3-N4-C5-O6 -41°; N4-C5-C7-C8 79°; C5-C7-C8-C9 -98°	0.68
4	C1-C2-C3-N4 -179°; C3-N4-C5-O6 43°; N4-C5-C7-C8 171°; C5-C7-C8-C9 -118°	0.77

COC(=O)[C@H]1C[C@@H](CO)CCC1=O

conformer	shape	energy above the lowest (kcal/mol)
1	C1-O2-C3-O4 -5°; O2-C3-C5-C6 157°; C6-C7-C8-O9 -176°; C7-C8-O9-H23 -179°	0.00
2	C1-O2-C3-O4 -4°; O2-C3-C5-C6 154°; C6-C7-C8-O9 -63°; C7-C8-O9-H23 177°	0.20
3	C1-O2-C3-O4 -5°; O2-C3-C5-C6 157°; C6-C7-C8-O9 -62°; C7-C8-O9-H23 76°	0.44
4	C1-O2-C3-O4 4°; O2-C3-C5-C6 -43°; C6-C7-C8-O9 -62°; C7-C8-O9-H23 179°	0.95